Calculated conformers of C=C/C=C(/C(=O)S)c1ccc([N+](=O)[O-])cc1 (gas phase, atoms numbered as in the SMILES, hydrogens last, machine-learned potential, ±0.4 kJ/mol)

conformer: shape, ΔE (kJ/mol)
1: C1-C2-C3-C4 -180°; C3-C4-C5-O6 0°; C4-C5-S7-H21 180°; C3-C4-C8-C9 90°; C10-C11-N12-O13 -180°, 0.00
2: C1-C2-C3-C4 177°; C3-C4-C5-O6 175°; C4-C5-S7-H21 177°; C3-C4-C8-C9 126°; C10-C11-N12-O13 -180°, 1.42
3: C1-C2-C3-C4 -179°; C3-C4-C5-O6 13°; C4-C5-S7-H21 1°; C3-C4-C8-C9 68°; C10-C11-N12-O13 -179°, 6.90
4: C1-C2-C3-C4 180°; C3-C4-C5-O6 -142°; C4-C5-S7-H21 12°; C3-C4-C8-C9 120°; C10-C11-N12-O13 -2°, 11.69
5: C1-C2-C3-C4 29°; C3-C4-C5-O6 7°; C4-C5-S7-H21 177°; C3-C4-C8-C9 69°; C10-C11-N12-O13 180°, 15.02